Electron affinities of radicals (calculated, isolated molecules, 298.15 K, from a machine-learned potential, ±0.5 kcal/mol):

radical               anion                  electron affinity (kcal/mol)
[NH]CN=CCF            [NH-]CN=CCF            27.9
C#CC1CC[N]CN1         C#CC1CC[N-]CN1         28.3
C#CC1CCNC[N]1         C#CC1CCNC[N-]1         31.0
CC(=N[O])[Si](C)(C)C  CC(=N[O-])[Si](C)(C)C  37.5
CNc1ncnc([S])n1       CNc1ncnc([S-])n1       67.8
[C]#CC1CCNCN1         [C-]#CC1CCNCN1         71.7
C[N]c1ncnc(S)n1       C[N-]c1ncnc(S)n1       71.8